Tautomers (calculated, isolated molecules, 298.15 K, from a machine-learned potential, ±0.4 kcal/mol)

tautomer A    tautomer B    ΔH (A to B) (kcal/mol)  ΔG (A to B) (kcal/mol)
OC=CC=CC(F)F  O=CCC=CC(F)F  -2.9                    -3.3